Reaction thermochemistry (calculated, isolated molecules, 298.15 K, from a machine-learned potential, ±3 kJ/mol)

reaction: ΔH (kJ/mol) | Gibbs energy of reaction (kJ/mol) | log10 K
C=CCC(=O)Nc1cccc(Br)c1 + Cl → CC(Cl)CC(=O)Nc1cccc(Br)c1: -71 | -24 | 4.1